A distorted molecule: calculated positions (Å), relaxed positions (Å), forces (eV/Å, ±0.009) and work on the way back, half of force times distance (eV); atoms in the order of the SMILES, hydrogens last

COC[C@@H](OC(C)=O)OC(F)(F)F

atom x y z x0 y0 z0 Fx Fy Fz work
C1 0.54 -1.13 -3.13 0.55 -1.16 -3.14 -3.00 -3.95 1.99 0.03
O2 0.17 -0.95 -1.67 0.18 -1.00 -1.79 0.52 -0.20 -3.78 0.23
C3 -0.22 0.41 -1.52 -0.23 0.31 -1.52 -3.81 -4.53 1.83 0.25
C4 -0.56 0.44 -0.06 -0.56 0.38 -0.05 -0.32 -3.42 -0.01 0.10
O5 0.64 0.21 0.64 0.61 0.15 0.69 -0.21 -1.31 1.56 0.08
C6 0.57 -0.80 1.67 0.56 -0.80 1.67 1.44 2.29 -0.81 -0.01
C7 1.91 -0.79 2.38 1.87 -0.87 2.39 -1.78 -2.91 -2.72 0.14
O8 -0.39 -1.43 1.94 -0.41 -1.47 1.90 -0.82 -0.54 -0.05 0.02
O9 -0.98 1.71 0.15 -1.01 1.70 0.19 -2.19 2.18 2.96 0.08
C10 -1.82 1.86 1.27 -1.83 1.88 1.24 -0.68 0.43 -1.35 0.03
F11 -2.97 1.18 1.11 -2.96 1.18 1.11 0.60 -0.32 -0.01 0.00
F12 -2.19 3.14 1.30 -2.13 3.16 1.31 0.80 -0.25 0.27 0.02
F13 -1.31 1.48 2.44 -1.28 1.51 2.39 0.15 0.31 -0.73 0.03
H14 -0.26 -0.94 -3.83 -0.29 -0.94 -3.81 -0.72 0.24 0.46 0.02
H15 0.81 -2.20 -3.34 0.85 -2.19 -3.28 -0.11 1.25 0.82 0.03
H16 1.28 -0.52 -3.42 1.39 -0.50 -3.40 3.30 2.47 -0.56 0.20
H17 0.56 0.97 -1.70 0.57 1.03 -1.73 3.65 3.39 -1.14 0.14
H18 -1.13 0.63 -2.06 -1.11 0.59 -2.09 0.19 0.21 -0.42 0.00
H19 -1.32 -0.43 0.25 -1.32 -0.35 0.23 1.44 2.17 -0.81 0.09
H20 1.93 -0.06 3.05 1.96 0.01 3.02 0.28 3.54 2.46 0.09
H21 1.93 -1.68 2.93 1.90 -1.76 3.00 0.24 -1.37 0.66 0.07
H22 2.67 -0.78 1.66 2.69 -0.85 1.68 1.03 0.33 -0.61 -0.01

Sum of the work: 1.65 eV. Energy above the relaxed shape: 1.64 eV